Heats of reaction, computed (isolated molecules, 298.15 K, machine-learned potential, ±0.6 kcal/mol):

| reaction | type | ΔH (kcal/mol) | Gibbs energy of reaction (kcal/mol) |
| --- | --- | --- | --- |
| CCNC(=O)C(C)N + ClCl (chlorine) → CC(N)C(=O)NCCCl + Cl (hydrogen chloride) | chlorination of a saturated carbon | -29.3 | -28.5 |
| CCNC(=O)C(C)N + C (methane) → CCN (ethylamine) + CCNC(C)=O | exchange of groups with methane | 7.5 | 4.4 |
| CCNC(=O)C(N)C#N + ClCl (chlorine) → CC(Cl)NC(=O)C(N)C#N + Cl (hydrogen chloride) | chlorination of a saturated carbon | -31.1 | -30.2 |
| CCNC(=O)C(N)C#N + C (methane) → CCNC(C)=O + N#CCN | exchange of groups with methane | 2.8 | -0.3 |